## Isomers (calculated, isolated molecules, 298.15 K)

### C7H13NO2 (±0.2 kcal/mol)

| isomer | ΔH relative to the lowest isomer listed (kcal/mol) |
| --- | --- |
| COC[C@H](C=O)/C=C\CN | 0.2 |
| COC[C@H](C=O)/C=C/CN | 0.0 |

### C9H15N3O2 (±0.2 kcal/mol)

| isomer | ΔH relative to the lowest isomer listed (kcal/mol) |
| --- | --- |
| NC(=O)[C@H]1CC[C@]2(C(N)=O)NCC[C@@H]12 | 19.7 |
| NC(=O)[C@H]1CC[C@@]2(C(N)=O)NCC[C@@H]12 | 3.0 |
| NC(=O)[C@H]1CC[C@@]2(C(N)=O)NCC[C@H]12 | 15.9 |
| NC(=O)[C@H]1CC[C@]2(C(N)=O)NCC[C@H]12 | 0.0 |

### C9H12O3 (±0.2 kcal/mol)

| isomer | ΔH relative to the lowest isomer listed (kcal/mol) |
| --- | --- |
| CC(=O)O[C@H]1C[C@H]1/C=C\[C@@H]1CO1 | 0.5 |
| CC(=O)O[C@H]1C[C@H]1/C=C\[C@H]1CO1 | 0.9 |
| CC(=O)O[C@H]1C[C@H]1/C=C/[C@H]1CO1 | 0.0 |
| CC(=O)O[C@H]1C[C@@H]1/C=C/[C@H]1CO1 | 0.4 |

### C20H25NO3 (±1 kcal/mol)

| isomer | ΔH relative to the lowest isomer listed (kcal/mol) |
| --- | --- |
| c1ccc(CO[C@H](COCNc2ccccc2)[C@H]2CCOC2)cc1 | 45.8 |
| COc1ccc(N(C)[C@H]2CCCOC2)c([C@H](O)c2ccccc2)c1 | 41.7 |
| C=C[C@H]1C[C@H]2C[C@@H](C(=O)Nc3ccccc3C(=O)OC)CC[C@@H]2C1 | 0.0 |
| CC(C)(C)[C@H]1CCCO[C@@H](OC(=O)c2ccc3ccncc3c2)C1 | 4.3 |

### C5H10 (±0.15 kcal/mol)

| isomer | ΔH relative to the lowest isomer listed (kcal/mol) |
| --- | --- |
| C/C=C\CC | 1.3 |
| C/C=C/CC | 0.0 |

### C17H21N5O2 (±0.3 kcal/mol)

| isomer | ΔH relative to the lowest isomer listed (kcal/mol) |
| --- | --- |
| N[C@H]1[C@@H](N)C[C@@H]1[C@](O)(NC(=O)Nc1ccccn1)c1ccccc1 | 0.0 |
| N[C@H]1[C@H](N)C[C@H]1[C@](O)(NC(=O)Nc1ccccn1)c1ccccc1 | 4.7 |
| N[C@H]1[C@@H](N)C[C@H]1[C@@](O)(NC(=O)Nc1ccccn1)c1ccccc1 | 1.4 |
| N[C@H]1[C@@H](N)C[C@H]1[C@](O)(NC(=O)Nc1ccccn1)c1ccccc1 | 2.1 |

### C3H10N2Si (±0.16 kcal/mol)

| isomer | ΔH relative to the lowest isomer listed (kcal/mol) |
| --- | --- |
| NCC/N=C\[SiH3] | 2.1 |
| NCC/N=C/[SiH3] | 0.0 |

### C14H23N7O2 (±1 kcal/mol)

| isomer | ΔH relative to the lowest isomer listed (kcal/mol) |
| --- | --- |
| C[C@H](Oc1c(N)ccc2[nH]nnc12)[C@H]1C[C@@H](NN)OCC[C@@H]1N | 21.3 |
| COC[C@H]1CCCC[C@@](C(N)=O)([C@H](C)c2nnn[nH]2)[C@H](C#N)N1 | 5.9 |
| CN[C@]12CC[C@H](NN/C=N\O)[C@@H]1O[C@H](Cc1cncnc1)NC2 | 45.2 |
| OC[C@]12CC[C@]1(N[C@@H]1CNOC1)C[C@@H](/N=C/n1nccn1)CN2 | 88.4 |
| CC(=O)N[C@H](CCc1nnno1)c1cn(CNC(C)(C)C)cn1 | 0.0 |